## Conformers (computed, gas phase, atoms numbered as in the SMILES, hydrogens last, ±0.004 eV)

### Oc1cocc1F

conformer  shape              energy above the lowest (eV)
1          H8-O1-C2-C3 -180°  0.000
2          H8-O1-C2-C3 -1°    0.055

### Sc1cocc1S

conformer  shape                                  energy above the lowest (eV)
1          H8-S1-C2-C3 -132°; C5-C6-S7-H11 -132°  0.000
2          H8-S1-C2-C3 -2°; C5-C6-S7-H11 180°     0.149
3          H8-S1-C2-C3 1°; C5-C6-S7-H11 0°        0.166

### Brc1cscc1Cc1ccccc1

conformer  shape                               energy above the lowest (eV)
1          C5-C6-C7-C8 109°; C6-C7-C8-C9 142°  0.000
2          C5-C6-C7-C8 107°; C6-C7-C8-C9 -29°  0.002
3          C5-C6-C7-C8 80°; C6-C7-C8-C9 80°    0.035

### C#Cc1cscc1C(=O)OC

conformer  shape                                   energy above the lowest (eV)
1          C6-C7-C8-O9 -2°; C7-C8-O10-C11 180°     0.000
2          C6-C7-C8-O9 -180°; C7-C8-O10-C11 -180°  0.003

### C#Cc1cscc1C(C)(C)C

conformer  shape             energy above the lowest (eV)
1          C6-C7-C8-C9 120°  0.000
2          C6-C7-C8-C9 179°  0.163

### C#Cc1cscc1C(N)=O

conformer  shape                                  energy above the lowest (eV)
1          C6-C7-C8-N9 -178°; C7-C8-N9-H14 -180°  0.000
2          C6-C7-C8-N9 32°; C7-C8-N9-H14 25°      0.169